Calculated bond lengths and angles (isolated molecules, atoms numbered as in the SMILES, hydrogens last):

CP(C)N1CS[C@H]2CC[C@H](NC(=O)Nc3ccccn3)C[C@H]2C1:

bond: length (Å)
- C1-P2: 1.830
- P2-C3: 1.842
- P2-N4: 1.703
- N4-C5: 1.442
- C5-S6: 1.811
- S6-C7: 1.816
- C7-C8: 1.527
- C8-C9: 1.526
- C9-C10: 1.526
- C10-N11: 1.457
- N11-C12: 1.344
- C12=O13: 1.221
- C12-N14: 1.405
- N14-C15: 1.381
- C15:C16: 1.407
- C16:C17: 1.376
- C17:C18: 1.397
- C18:C19: 1.379
- C19:N20: 1.342
- C10-C21: 1.530
- C21-C22: 1.532
- C22-C23: 1.529
- C23-N4: 1.456
- C22-C7: 1.534
- N20:C15: 1.331
- C1-H24: 1.088
- C1-H25: 1.091
- C1-H26: 1.091
- C3-H27: 1.090
- C3-H28: 1.091
- C3-H29: 1.091
- C5-H30: 1.088
- C5-H31: 1.096
- C7-H32: 1.093
- C8-H33: 1.093
- C8-H34: 1.090
- C9-H35: 1.091
- C9-H36: 1.091
- C10-H37: 1.092
- N11-H38: 1.013
- N14-H39: 1.005
- C16-H40: 1.081
- C17-H41: 1.081
- C18-H42: 1.079
- C19-H43: 1.082
- C21-H44: 1.093
- C21-H45: 1.090
- C22-H46: 1.092
- C23-H47: 1.100
- C23-H48: 1.090

angle: value (degrees)
- C1-P2-C3: 98.1
- C1-P2-N4: 101.3
- C3-P2-N4: 104.5
- P2-N4-C5: 122.0
- P2-N4-C23: 117.4
- C5-N4-C23: 112.5
- N4-C5-S6: 112.4
- C5-S6-C7: 98.0
- S6-C7-C8: 112.9
- S6-C7-C22: 111.3
- C8-C7-C22: 112.5
- C7-C8-C9: 110.8
- C8-C9-C10: 110.7
- C9-C10-N11: 112.4

CP(C)N1CS[C@H]2CSCC[C@@H]21:

bond: length (Å)
- C1-P2: 1.830
- P2-C3: 1.841
- P2-N4: 1.710
- N4-C5: 1.452
- C5-S6: 1.832
- S6-C7: 1.819
- C7-C8: 1.515
- C8-S9: 1.810
- S9-C10: 1.809
- C10-C11: 1.526
- C11-C12: 1.518
- C12-N4: 1.460
- C12-C7: 1.525
- C1-H13: 1.090
- C1-H14: 1.088
- C1-H15: 1.090
- C3-H16: 1.090
- C3-H17: 1.091
- C3-H18: 1.091
- C5-H19: 1.094
- C5-H20: 1.087
- C7-H21: 1.090
- C8-H22: 1.091
- C8-H23: 1.089
- C10-H24: 1.089
- C10-H25: 1.092
- C11-H26: 1.092
- C11-H27: 1.091
- C12-H28: 1.104

angle: value (degrees)
- C1-P2-C3: 98.4
- C1-P2-N4: 100.5
- C3-P2-N4: 104.6
- P2-N4-C5: 121.0
- P2-N4-C12: 121.0
- C5-N4-C12: 107.7
- N4-C5-S6: 106.3
- C5-S6-C7: 92.0
- S6-C7-C8: 113.3
- S6-C7-C12: 104.4
- C8-C7-C12: 112.0
- C7-C8-S9: 109.7
- C8-S9-C10: 98.5
- S9-C10-C11: 114.1

CP(C)N1OC[C@H]2CCS[C@H]21:

bond: length (Å)
- C1-P2: 1.834
- P2-C3: 1.827
- P2-N4: 1.718
- N4-O5: 1.449
- O5-C6: 1.421
- C6-C7: 1.539
- C7-C8: 1.524
- C8-C9: 1.522
- C9-S10: 1.810
- S10-C11: 1.840
- C11-N4: 1.448
- C11-C7: 1.551
- C1-H12: 1.089
- C1-H13: 1.091
- C1-H14: 1.087
- C3-H15: 1.088
- C3-H16: 1.090
- C3-H17: 1.089
- C6-H18: 1.089
- C6-H19: 1.092
- C7-H20: 1.088
- C8-H21: 1.090
- C8-H22: 1.092
- C9-H23: 1.090
- C9-H24: 1.088
- C11-H25: 1.086

angle: value (degrees)
- C1-P2-C3: 98.6
- C1-P2-N4: 104.8
- C3-P2-N4: 98.0
- P2-N4-O5: 115.2
- P2-N4-C11: 121.4
- O5-N4-C11: 104.0
- N4-O5-C6: 101.0
- O5-C6-C7: 105.9
- C6-C7-C8: 113.8
- C6-C7-C11: 101.6
- C8-C7-C11: 109.5
- C7-C8-C9: 106.9
- C8-C9-S10: 103.9
- C9-S10-C11: 93.2

CP(C)N1OC[C@H]2CCS[C@@H]21:

bond: length (Å)
- C1-P2: 1.836
- P2-C3: 1.824
- P2-N4: 1.725
- N4-O5: 1.504
- O5-C6: 1.442
- C6-C7: 1.509
- C7-C8: 1.511
- C8-C9: 1.540
- C9-S10: 1.851
- S10-C11: 1.805
- C11-N4: 1.447
- C11-C7: 1.510
- C1-H12: 1.090
- C1-H13: 1.090
- C1-H14: 1.089
- C3-H15: 1.089
- C3-H16: 1.090
- C3-H17: 1.088
- C6-H18: 1.094
- C6-H19: 1.088
- C7-H20: 1.093
- C8-H21: 1.089
- C8-H22: 1.091
- C9-H23: 1.087
- C9-H24: 1.088
- C11-H25: 1.098

angle: value (degrees)
- C1-P2-C3: 99.4
- C1-P2-N4: 104.2
- C3-P2-N4: 98.5
- P2-N4-O5: 112.1
- P2-N4-C11: 116.5
- O5-N4-C11: 101.9
- N4-O5-C6: 108.1
- O5-C6-C7: 103.5
- C6-C7-C8: 127.1
- C6-C7-C11: 98.8
- C8-C7-C11: 104.8
- C7-C8-C9: 103.4
- C8-C9-S10: 108.0
- C9-S10-C11: 91.3

CP(C)NC(=O)[C@]1(C(N)=O)CC[C@H]1[C@@H](O)c1c[nH]cc1/C=N\O:

bond: length (Å)
- C1-P2: 1.833
- P2-C3: 1.831
- P2-N4: 1.737
- N4-C5: 1.353
- C5=O6: 1.227
- C5-C7: 1.516
- C7-C8: 1.527
- C8-N9: 1.353
- C8=O10: 1.220
- C7-C11: 1.564
- C11-C12: 1.544
- C12-C13: 1.538
- C13-C14: 1.513
- C14-O15: 1.442
- C14-C16: 1.495
- C16:C17: 1.370
- C17:N18: 1.370
- N18:C19: 1.361
- C19:C20: 1.384
- C20-C21: 1.451
- C21=N22: 1.283
- N22-O23: 1.405
- C13-C7: 1.557
- C20:C16: 1.440
- C1-H24: 1.091
- C1-H25: 1.090
- C1-H26: 1.089
- C3-H27: 1.090
- C3-H28: 1.092
- C3-H29: 1.090
- N4-H30: 1.015
- N9-H31: 1.003
- N9-H32: 1.007
- C11-H33: 1.087
- C11-H34: 1.088
- C12-H35: 1.088
- C12-H36: 1.087
- C13-H37: 1.093
- C14-H38: 1.089
- O15-H39: 0.960
- C17-H40: 1.076
- N18-H41: 1.002
- C19-H42: 1.072
- C21-H43: 1.081
- O23-H44: 0.959

angle: value (degrees)
- C1-P2-C3: 99.1
- C1-P2-N4: 100.2
- C3-P2-N4: 95.6
- P2-N4-C5: 121.5
- N4-C5-O6: 122.8
- N4-C5-C7: 116.0
- O6-C5-C7: 121.2
- C5-C7-C8: 111.5
- C5-C7-C11: 115.1
- C5-C7-C13: 117.8
- C8-C7-C11: 107.6
- C8-C7-C13: 115.3
- C11-C7-C13: 87.0
- C7-C8-N9: 114.8

CP(C)NC(=O)[C@]1(C(N)=O)CC[C@@H]1[C@H](O)c1c[nH]cc1/C=N/O:

bond: length (Å)
- C1-P2: 1.830
- P2-C3: 1.833
- P2-N4: 1.742
- N4-C5: 1.350
- C5=O6: 1.232
- C5-C7: 1.527
- C7-C8: 1.537
- C8-N9: 1.362
- C8=O10: 1.219
- C7-C11: 1.565
- C11-C12: 1.540
- C12-C13: 1.546
- C13-C14: 1.517
- C14-O15: 1.432
- C14-C16: 1.504
- C16:C17: 1.372
- C17:N18: 1.370
- N18:C19: 1.356
- C19:C20: 1.382
- C20-C21: 1.444
- C21=N22: 1.281
- N22-O23: 1.402
- C13-C7: 1.580
- C20:C16: 1.439
- C1-H24: 1.088
- C1-H25: 1.091
- C1-H26: 1.090
- C3-H27: 1.090
- C3-H28: 1.090
- C3-H29: 1.091
- N4-H30: 1.019
- N9-H31: 1.006
- N9-H32: 1.009
- C11-H33: 1.087
- C11-H34: 1.088
- C12-H35: 1.086
- C12-H36: 1.086
- C13-H37: 1.088
- C14-H38: 1.097
- O15-H39: 0.973
- C17-H40: 1.076
- N18-H41: 1.002
- C19-H42: 1.076
- C21-H43: 1.088
- O23-H44: 0.960

angle: value (degrees)
- C1-P2-C3: 99.2
- C1-P2-N4: 100.2
- C3-P2-N4: 95.6
- P2-N4-C5: 118.3
- N4-C5-O6: 120.3
- N4-C5-C7: 116.9
- O6-C5-C7: 122.8
- C5-C7-C8: 112.8
- C5-C7-C11: 117.5
- C5-C7-C13: 121.3
- C8-C7-C11: 106.7
- C8-C7-C13: 108.0
- C11-C7-C13: 87.4
- C7-C8-N9: 115.9